Enthalpies of isomers, calculated (gas phase, 298.15 K)

C7H13NO2S (±2 kJ/mol):

| isomer | relative enthalpy (kJ/mol) |
| --- | --- |
| CS[C@@H]1CC[C@@H]([N+](=O)[O-])CC1 | 126 |
| C=C(C)CN(C=O)C[S@](C)=O | 21 |
| C/N=C(\CC(C)=O)C[S@](C)=O | 18 |
| CCOCC(=O)N[C@H]1C[C@H]1S | 0 |

C11H11N5O4S (±4 kJ/mol):

| isomer | relative enthalpy (kJ/mol) |
| --- | --- |
| CS[C@H](OC#N)[C@](O)(Nc1ncno1)c1c[nH]cc1C=O | 280 |
| COc1ccc(CN)c(C(=O)O)c1NC(=O)c1nnns1 | 137 |
| O=C(O)N(C(=O)Nc1cc[nH]c1)[C@H]1CNc2sc(O)nc21 | 0 |

C13H18N2OS (±1.1 kJ/mol):

| isomer | relative enthalpy (kJ/mol) |
| --- | --- |
| NC(=O)[C@H]1CCC[C@@H](SCc2ccncc2)C1 | 2 |
| NC(=O)[C@H]1CCC[C@H](SCc2ccncc2)C1 | 0 |

C12H13NO4 (±1.1 kJ/mol):

| isomer | relative enthalpy (kJ/mol) |
| --- | --- |
| COc1ccc([C@H]2NC(=O)[C@@H]2OC(C)=O)cc1 | 5 |
| COc1ccc([C@H]2NC(=O)[C@H]2OC(C)=O)cc1 | 0 |

C14H15NO2 (±1.1 kJ/mol):

| isomer | relative enthalpy (kJ/mol) |
| --- | --- |
| C=CC[C@H]1C(=O)NC(=O)[C@H]1Cc1ccccc1 | 17 |
| C=CC[C@H]1C(=O)NC(=O)[C@@H]1Cc1ccccc1 | 0 |

C8H9NO (±1.9 kJ/mol):

| isomer | relative enthalpy (kJ/mol) |
| --- | --- |
| C#CCC(=N)OCC#CC | 340 |
| C=Cc1nc(C2CC2)co1 | 147 |
| N#CC[C@@H]1C=C[C@H](O)C=C1 | 90 |
| Oc1ccncc1C1CC1 | 64 |
| Nc1ccc2c(c1)CCO2 | 0 |

C7H13NO3S (±0.9 kJ/mol):

| isomer | relative enthalpy (kJ/mol) |
| --- | --- |
| CC(=O)N[C@H]1CC[C@@H]1S(C)(=O)=O | 1 |
| CC(=O)N[C@H]1CC[C@H]1S(C)(=O)=O | 0 |

C9H13NO2 (±0.9 kJ/mol):

| isomer | relative enthalpy (kJ/mol) |
| --- | --- |
| C=CC[C@H]1NC(=O)[C@H]1CC(C)=O | 5 |
| C=CC[C@H]1NC(=O)[C@@H]1CC(C)=O | 0 |